Computed conformers (isolated molecules, atoms numbered as in the SMILES, hydrogens last, ±0.1 kcal/mol):

CN(B(O)O)[C@H](O)c1conc1S(C)(=O)=O

conformer,shape,relative energy (kcal/mol)
1,C1-N2-B3-O4 -7°; N2-B3-O4-H20 174°; N2-B3-O5-H21 -26°; C1-N2-C6-O7 57°; N2-C6-O7-H23 59°; hydrogen bond O5-H···O16 1.92 Å,0.00
2,C1-N2-B3-O4 175°; N2-B3-O4-H20 178°; N2-B3-O5-H21 1°; C1-N2-C6-O7 62°; N2-C6-O7-H23 56°,5.44
3,C1-N2-B3-O4 166°; N2-B3-O4-H20 174°; N2-B3-O5-H21 -17°; C1-N2-C6-O7 -88°; N2-C6-O7-H23 145°,5.58
4,C1-N2-B3-O4 -12°; N2-B3-O4-H20 7°; N2-B3-O5-H21 -179°; C1-N2-C6-O7 -90°; N2-C6-O7-H23 164°; hydrogen bond O7-H···O16 1.90 Å,6.07
5,C1-N2-B3-O4 179°; N2-B3-O4-H20 -4°; N2-B3-O5-H21 -10°; C1-N2-C6-O7 49°; N2-C6-O7-H23 165°; hydrogen bond O7-H···O15 1.99 Å,7.74

CN(B(O)O)C1CCC1

conformer,shape,relative energy (kcal/mol)
1,C1-N2-B3-O4 -10°; N2-B3-O4-H13 -180°; N2-B3-O5-H14 -1°; C1-N2-C6-C7 159°,0.00
2,C1-N2-B3-O4 0°; N2-B3-O4-H13 4°; N2-B3-O5-H14 -179°; C1-N2-C6-C7 62°,0.15
3,C1-N2-B3-O4 1°; N2-B3-O4-H13 -180°; N2-B3-O5-H14 -179°; C1-N2-C6-C7 -128°,2.75
4,C1-N2-B3-O4 179°; N2-B3-O4-H13 178°; N2-B3-O5-H14 179°; C1-N2-C6-C7 -52°,3.47

CN(B(O)O)C1CCCC1

conformer,shape,relative energy (kcal/mol)
1,C1-N2-B3-O4 0°; N2-B3-O4-H14 5°; N2-B3-O5-H15 -179°; C1-N2-C6-C7 63°,0.00
2,C1-N2-B3-O4 -2°; N2-B3-O4-H14 179°; N2-B3-O5-H15 -3°; C1-N2-C6-C7 51°,0.15
3,C1-N2-B3-O4 -1°; N2-B3-O4-H14 -180°; N2-B3-O5-H15 -1°; C1-N2-C6-C7 56°,0.20
4,C1-N2-B3-O4 -176°; N2-B3-O4-H14 -180°; N2-B3-O5-H15 0°; C1-N2-C6-C7 -129°,1.33

CN(B(O)O)c1nnc(COc2cncnn2)[nH]1

conformer,shape,relative energy (kcal/mol)
1,C1-N2-B3-O4 -180°; N2-B3-O4-H22 178°; N2-B3-O5-H23 179°; C1-N2-C6-N7 1°; N8-C9-C10-O11 106°; hydrogen bond N18-H···O4 2.06 Å; hydrogen bond N18-H···N17 2.27 Å,0.00
2,C1-N2-B3-O4 -179°; N2-B3-O4-H22 -180°; N2-B3-O5-H23 -180°; C1-N2-C6-N7 1°; N8-C9-C10-O11 127°; hydrogen bond N18-H···O4 2.04 Å,3.63
3,C1-N2-B3-O4 1°; N2-B3-O4-H22 -180°; N2-B3-O5-H23 179°; C1-N2-C6-N7 0°; N8-C9-C10-O11 151°; hydrogen bond N18-H···O5 2.04 Å,5.11

CN(C#C[C@]12NCCC[C@H]1NC[C@@H]1CCCN[C@H]12)c1nsc(Cl)n1

conformer,shape,relative energy (kcal/mol)
1,C1-N2-C19-N20 2°; C4 on C5 axial; C18 on C5 equatorial; N11 on C10 axial; C4 on C5 equatorial; N6 on C5 axial; C9 on C10 equatorial; C14 on C13 equatorial; N17 on C18 equatorial; C12 on C13 equatorial; C5 on C18 equatorial,0.00
2,C1-N2-C19-N20 174°; C4 on C5 axial; C18 on C5 equatorial; N11 on C10 axial; C4 on C5 equatorial; N6 on C5 axial; C9 on C10 equatorial; C14 on C13 equatorial; N17 on C18 equatorial; C12 on C13 equatorial; C5 on C18 equatorial,0.71

CN(C#Cc1nnsn1)C(=O)[C@H]1[C@H](CN)[C@H](F)[C@@H](Cl)NC[C@H]1C#N

conformer,shape,relative energy (kcal/mol)
1,C1-N2-C10-O11 -6°; N2-C10-C12-C13 136°; C12-C13-C14-N15 170°; C13-C14-N15-H32 -69°,0.00
2,C1-N2-C10-O11 0°; N2-C10-C12-C13 86°; C12-C13-C14-N15 73°; C13-C14-N15-H32 167°,2.74
3,C1-N2-C10-O11 -176°; N2-C10-C12-C13 127°; C12-C13-C14-N15 -56°; C13-C14-N15-H32 -62°,4.39
4,C1-N2-C10-O11 -2°; N2-C10-C12-C13 153°; C12-C13-C14-N15 171°; C13-C14-N15-H32 -72°,5.40
5,C1-N2-C10-O11 2°; N2-C10-C12-C13 137°; C12-C13-C14-N15 55°; C13-C14-N15-H32 72°,6.22